## Conformers, calculated (isolated molecules, atoms numbered as in the SMILES, hydrogens last, ±0.1 kcal/mol)

### C=C(C)C/C(O)=C/C(N)=O

{"conformer": "1", "shape": "C1-C2-C4-C5 -107°; C2-C4-C5-O6 -162°; C4-C5-O6-H18 -178°; C5-C7-C8-N9 180°; C7-C8-N9-H20 179°; hydrogen bond O6-H···O10 1.66 Å", "delta_e_kcal_per_mol": 0.00}
{"conformer": "2", "shape": "C1-C2-C4-C5 120°; C2-C4-C5-O6 -60°; C4-C5-O6-H18 -180°; C5-C7-C8-N9 -180°; C7-C8-N9-H20 -179°; hydrogen bond O6-H···O10 1.66 Å", "delta_e_kcal_per_mol": 0.42}
{"conformer": "3", "shape": "C1-C2-C4-C5 117°; C2-C4-C5-O6 86°; C4-C5-O6-H18 -178°; C5-C7-C8-N9 -180°; C7-C8-N9-H20 -1°; hydrogen bond O6-H···O10 1.65 Å", "delta_e_kcal_per_mol": 0.57}
{"conformer": "4", "shape": "C1-C2-C4-C5 4°; C2-C4-C5-O6 76°; C4-C5-O6-H18 -179°; C5-C7-C8-N9 180°; C7-C8-N9-H20 7°; hydrogen bond O6-H···O10 1.66 Å", "delta_e_kcal_per_mol": 0.90}

### C=C(C)C/C(O)=C\C(N)=O

{"conformer": "1", "shape": "C1-C2-C4-C5 109°; C2-C4-C5-O6 -51°; C4-C5-O6-H18 10°; C5-C7-C8-N9 179°; C7-C8-N9-H20 10°", "delta_e_kcal_per_mol": 0.00}
{"conformer": "2", "shape": "C1-C2-C4-C5 -13°; C2-C4-C5-O6 -61°; C4-C5-O6-H18 15°; C5-C7-C8-N9 -179°; C7-C8-N9-H20 -177°", "delta_e_kcal_per_mol": 1.80}
{"conformer": "3", "shape": "C1-C2-C4-C5 113°; C2-C4-C5-O6 -77°; C4-C5-O6-H18 178°; C5-C7-C8-N9 175°; C7-C8-N9-H20 -17°", "delta_e_kcal_per_mol": 1.94}
{"conformer": "4", "shape": "C1-C2-C4-C5 111°; C2-C4-C5-O6 87°; C4-C5-O6-H18 -178°; C5-C7-C8-N9 178°; C7-C8-N9-H20 -16°", "delta_e_kcal_per_mol": 2.60}
{"conformer": "5", "shape": "C1-C2-C4-C5 112°; C2-C4-C5-O6 85°; C4-C5-O6-H18 4°; C5-C7-C8-N9 179°; C7-C8-N9-H20 -14°", "delta_e_kcal_per_mol": 3.11}

### C[C@@H]1N[C@H]1C(=O)O

{"conformer": "1", "shape": "N3-C4-C5-O6 20°; C4-C5-O7-H14 -179°", "delta_e_kcal_per_mol": 0.00}
{"conformer": "2", "shape": "N3-C4-C5-O6 -156°; C4-C5-O7-H14 178°", "delta_e_kcal_per_mol": 1.62}
{"conformer": "3", "shape": "N3-C4-C5-O6 -176°; C4-C5-O7-H14 -7°; hydrogen bond O7-H···N3 1.98 Å", "delta_e_kcal_per_mol": 1.94}
{"conformer": "4", "shape": "N3-C4-C5-O6 -147°; C4-C5-O7-H14 179°", "delta_e_kcal_per_mol": 3.94}
{"conformer": "5", "shape": "N3-C4-C5-O6 39°; C4-C5-O7-H14 -179°", "delta_e_kcal_per_mol": 3.98}